# Computed conformers (gas phase, atoms numbered as in the SMILES, hydrogens last, ±0.4 kJ/mol)

## O=P(O)(O)CCCO

| conformer | shape | ΔE (kJ/mol) |
| --- | --- | --- |
| 1 | O1-P2-O3-H9 22°; O1-P2-O4-H10 52°; O1-P2-C5-C6 -80°; P2-C5-C6-C7 53°; C5-C6-C7-O8 -69°; hydrogen bond O4-H···O8 2.07 Å; hydrogen bond O8-H···O1 1.97 Å | 0.00 |
| 2 | O1-P2-O3-H9 19°; O1-P2-O4-H10 -176°; O1-P2-C5-C6 161°; P2-C5-C6-C7 66°; C5-C6-C7-O8 -68°; hydrogen bond O4-H···O8 1.77 Å | 10.47 |
| 3 | O1-P2-O3-H9 -7°; O1-P2-O4-H10 -37°; O1-P2-C5-C6 -67°; P2-C5-C6-C7 47°; C5-C6-C7-O8 48°; hydrogen bond O8-H···O1 2.04 Å | 11.15 |
| 4 | O1-P2-O3-H9 173°; O1-P2-O4-H10 -14°; O1-P2-C5-C6 159°; P2-C5-C6-C7 60°; C5-C6-C7-O8 -71°; hydrogen bond O3-H···O8 1.91 Å | 13.84 |
| 5 | O1-P2-O3-H9 -173°; O1-P2-O4-H10 -18°; O1-P2-C5-C6 -169°; P2-C5-C6-C7 -78°; C5-C6-C7-O8 74°; hydrogen bond O3-H···O8 1.73 Å | 14.52 |

## O=P(O)(O)CO

| conformer | shape | ΔE (kJ/mol) |
| --- | --- | --- |
| 1 | O1-P2-O3-H7 -44°; O1-P2-O4-H8 -22°; O1-P2-C5-O6 48°; P2-C5-O6-H11 -52° | 0.00 |
| 2 | O1-P2-O3-H7 170°; O1-P2-O4-H8 15°; O1-P2-C5-O6 -178°; P2-C5-O6-H11 -72° | 3.16 |
| 3 | O1-P2-O3-H7 16°; O1-P2-O4-H8 53°; O1-P2-C5-O6 176°; P2-C5-O6-H11 -55° | 4.80 |

## O=P(O)(O)COC(F)(F)F

| conformer | shape | ΔE (kJ/mol) |
| --- | --- | --- |
| 1 | O1-P2-O3-H11 -23°; O1-P2-O4-H12 -24°; O1-P2-C5-O6 66°; P2-C5-O6-C7 178°; C5-O6-C7-F8 59° | 0.00 |
| 2 | O1-P2-O3-H11 23°; O1-P2-O4-H12 24°; O1-P2-C5-O6 -69°; P2-C5-O6-C7 171°; C5-O6-C7-F8 -62° | 0.10 |
| 3 | O1-P2-O3-H11 18°; O1-P2-O4-H12 -177°; O1-P2-C5-O6 -173°; P2-C5-O6-C7 -179°; C5-O6-C7-F8 61° | 0.94 |
| 4 | O1-P2-O3-H11 178°; O1-P2-O4-H12 -8°; O1-P2-C5-O6 172°; P2-C5-O6-C7 172°; C5-O6-C7-F8 58° | 0.97 |
| 5 | O1-P2-O3-H11 50°; O1-P2-O4-H12 16°; O1-P2-C5-O6 -176°; P2-C5-O6-C7 180°; C5-O6-C7-F8 60° | 1.75 |

## O=P(O)(O)COc1ccccc1

| conformer | shape | ΔE (kJ/mol) |
| --- | --- | --- |
| 1 | O1-P2-O3-H13 -12°; O1-P2-O4-H14 -168°; O1-P2-C5-O6 169°; P2-C5-O6-C7 180°; C5-O6-C7-C8 -178° | 0.00 |
| 2 | O1-P2-O3-H13 -22°; O1-P2-O4-H14 -33°; O1-P2-C5-O6 67°; P2-C5-O6-C7 -178°; C5-O6-C7-C8 -3° | 1.54 |
| 3 | O1-P2-O3-H13 168°; O1-P2-O4-H14 24°; O1-P2-C5-O6 -165°; P2-C5-O6-C7 -105°; C5-O6-C7-C8 18° | 6.74 |
| 4 | O1-P2-O3-H13 -14°; O1-P2-O4-H14 176°; O1-P2-C5-O6 174°; P2-C5-O6-C7 -97°; C5-O6-C7-C8 -171° | 7.85 |

## O=P(O)(O)CS

| conformer | shape | ΔE (kJ/mol) |
| --- | --- | --- |
| 1 | O1-P2-O3-H7 25°; O1-P2-O4-H8 42°; O1-P2-C5-S6 -60°; P2-C5-S6-H11 55° | 0.00 |
| 2 | O1-P2-O3-H7 16°; O1-P2-O4-H8 173°; O1-P2-C5-S6 -176°; P2-C5-S6-H11 -62° | 3.18 |
| 3 | O1-P2-O3-H7 7°; O1-P2-O4-H8 -13°; O1-P2-C5-S6 177°; P2-C5-S6-H11 -57° | 7.82 |
| 4 | O1-P2-O3-H7 -174°; O1-P2-O4-H8 18°; O1-P2-C5-S6 -171°; P2-C5-S6-H11 89° | 10.73 |

## O=P(O)(O)C[SiH3]

| conformer | shape | ΔE (kJ/mol) |
| --- | --- | --- |
| 1 | O1-P2-O3-H7 -11°; O1-P2-O4-H8 -37°; O1-P2-C5-Si6 46° | 0.00 |
| 2 | O1-P2-O3-H7 -28°; O1-P2-O4-H8 -2°; O1-P2-C5-Si6 -47° | 0.59 |
| 3 | O1-P2-O3-H7 -16°; O1-P2-O4-H8 14°; O1-P2-C5-Si6 180° | 0.91 |
| 4 | O1-P2-O3-H7 -24°; O1-P2-O4-H8 169°; O1-P2-C5-Si6 -170° | 8.15 |